Reaction enthalpies from bond strengths (computed, isolated molecules, 298.15 K, bond dissociation enthalpies in kcal/mol, ±0.5 kcal/mol):

NC(=S)Cc1ccco1 + chlorine, ClCl -> hydrogen chloride, Cl + NC(=S)Cc1ccc(Cl)o1: ΔH -26.3 kcal/mol
  broken: H-C in NC(=S)Cc1ccco1 120.1, Cl-Cl in chlorine, ClCl 57.8
  formed: H-Cl in hydrogen chloride, Cl 103.0, C-Cl in NC(=S)Cc1ccc(Cl)o1 101.2